# Enthalpies of isomers (computed, isolated molecules, 298.15 K, ±1.1 kJ/mol)

## C16H24N2O3S2

isomer,ΔH relative to the lowest isomer listed (kJ/mol)
COc1[nH]ccc1S[C@@H]1CCC[C@@H]2C[C@@H]3NCO[C@@H]3OCS[C@H]21,13
COc1[nH]ccc1S[C@@H]1CCC[C@@H]2C[C@@H]3NCO[C@H]3OCS[C@H]21,5
COc1[nH]ccc1S[C@@H]1CCC[C@@H]2C[C@H]3NCO[C@@H]3OCS[C@@H]21,4
COc1[nH]ccc1S[C@@H]1CCC[C@@H]2C[C@@H]3NCO[C@@H]3OCS[C@@H]21,0

## C6H8ClNO3

isomer,ΔH relative to the lowest isomer listed (kJ/mol)
CC(=O)C/C=N/OC(=O)CCl,4
CC(=O)C/C=N\OC(=O)CCl,0